**Tautomeric equilibria (calculated, isolated molecules, 298.15 K, from a machine-learned potential, ±3 kJ/mol)**

tautomer A: tautomer B | ΔH (A to B) (kJ/mol) | ΔG (A to B) (kJ/mol)
NCCNC(=O)C(CCl)c1ccccc1: NCCN=C(O)C(CCl)c1ccccc1 | 49.3 | 52.6
NCCNC(=O)C(CCl)c1ccccc1: NCCNC(O)=C(CCl)c1ccccc1 | 88.4 | 91.0